Geometry, calculated (isolated molecules, Å, at the energy minimum)

CNC(=O)[C@H](N)Cc1ccccc1, C10H14N2O:

27
CNC(=O)[C@H](N)Cc1ccccc1
C -0.5225 -1.2779 -1.0407
H 4.2529 0.2155 1.1596
H -4.0880 -1.0462 0.4246
C -3.0880 -1.1162 0.0202
H -0.7004 -3.3909 -0.7388
N -0.0448 1.9366 1.0881
H 0.1720 1.0642 -2.2228
C 3.3350 -0.3406 1.3496
H -0.5376 2.8184 1.1019
H 1.6824 0.9455 1.8630
C -0.4055 1.2291 -1.3145
N 2.1642 0.4727 1.1163
C 0.5626 1.7164 -0.2224
O 2.3127 0.3441 -1.1369
H -1.1277 2.0240 -1.5075
H 0.4743 -1.3385 -1.4568
H -0.7308 1.2136 1.2752
C -2.4680 -2.3537 -0.1002
H -2.9158 0.9977 -0.3065
C -1.1848 -2.4301 -0.6339
C 1.7633 0.7715 -0.1304
H 0.9851 2.6681 -0.5525
H 3.3306 -0.6837 2.3800
H -2.9820 -3.2519 0.2113
H 3.3175 -1.1977 0.6815
C -2.4227 0.0366 -0.3876
C -1.1341 -0.0267 -0.9199

Rotational constants (GHz): 1.304, 0.540, 0.475

CNC(=O)[C@H](N)N(C)C, C5H13N3O:

22
CNC(=O)[C@H](N)N(C)C
H 1.3067 -0.1231 1.1504
N -1.8137 -0.5086 -1.0392
N 1.3383 -1.0194 0.6927
C -1.4952 1.8747 0.7456
H 0.5965 2.5396 -0.6934
H -2.7618 -0.6574 -0.7317
H -1.9236 1.4722 1.6627
H 2.3331 -2.8389 0.5905
C 2.5656 -1.7778 0.6031
N -0.4193 1.0091 0.2875
H -1.5266 -1.3203 -1.5744
C 0.2917 -1.2974 -0.1052
H -2.2907 1.9785 -0.0030
H -1.0940 2.8640 0.9587
H 3.1200 -1.5424 -0.3058
O 0.2595 -2.2400 -0.8812
H 0.9865 0.9149 -1.2681
H -1.3791 -0.6423 1.0219
C -0.9060 -0.3531 0.0780
C 0.1789 1.5609 -0.9240
H 3.1836 -1.5546 1.4679
H -0.5504 1.6616 -1.7329

Rotational constants (GHz): 2.523, 1.154, 0.942